**Computed electron affinities of radicals (isolated molecules, 298.15 K, ±3 kJ/mol)**

| radical | anion | electron affinity (kJ/mol) |
| --- | --- | --- |
| CC(=O)COC(=O)[CH]Cc1ccccc1 | CC(=O)COC(=O)[CH-]Cc1ccccc1 | 198.8 |
| CC(=O)[CH]OC(=O)CCc1ccccc1 | CC(=O)[CH-]OC(=O)CCc1ccccc1 | 200.9 |
| [CH2]C(=O)COC(=O)CCc1ccccc1 | [CH2-]C(=O)COC(=O)CCc1ccccc1 | 215.5 |